# Conformers of CS[C@@]1(N)NCO[C@H]1C (computed, isolated molecules, atoms numbered as in the SMILES, hydrogens last, from a machine-learned potential, ±0.1 kcal/mol)

conformer	shape	ΔE (kcal/mol)
1	C1-S2-C3-N4 -63°; S2-C3-N4-H13 59°	0.00
2	C1-S2-C3-N4 61°; S2-C3-N4-H13 69°	1.34
3	C1-S2-C3-N4 -176°; S2-C3-N4-H13 58°	1.34
4	C1-S2-C3-N4 -162°; S2-C3-N4-H13 45°	1.93
5	C1-S2-C3-N4 -65°; S2-C3-N4-H13 -45°	2.00